Calculated effects of one substituent (gas phase, 298.15 K, ±0.5 kcal/mol)

Bond dissociation enthalpy

substituent: molecule; product; bond dissociation enthalpy (kcal/mol)
4-nitrophenyl: NCC(CO)c1ccc([N+](=O)[O-])cc1; [CH2]N + O=[N+]([O-])c1ccc([CH]CO)cc1; 72.8
dihydroxyboryl: NCC(CO)B(O)O; [CH2]N + OC[CH]B(O)O; 77.5
methoxymethyl: COCC(CN)CO; COC[CH]CO + [CH2]N; 83.6
chloro: NCC(Cl)CO; [CH2]N + OC[CH]Cl; 83.8
methyl: CC(CN)CO; C[CH]CO + [CH2]N; 84.1
acetoxy: CC(=O)OC(CN)CO; CC(=O)O[CH]CO + [CH2]N; 84.1
H: NCCCO; [CH2]N + [CH2]CO; 85.1
trifluoromethyl: NCC(CO)C(F)(F)F; [CH2]N + OC[CH]C(F)(F)F; 86.5

Deprotonation enthalpy

substituent: molecule; product; deprotonation enthalpy (kcal/mol)
nitro: O=C(O)C(CF)N[N+](=O)[O-]; O=C([O-])C(CF)N[N+](=O)[O-]; 320.1
phenyl: O=C(O)C(CF)Nc1ccccc1; O=C([O-])C(CF)Nc1ccccc1; 326.5
cyanomethyl: N#CCNC(CF)C(=O)O; N#CCNC(CF)C(=O)[O-]; 326.5
propynyl: CC#CNC(CF)C(=O)O; CC#CNC(CF)C(=O)[O-]; 328.7
2-hydroxyethyl: O=C(O)C(CF)NCCO; O=C([O-])C(CF)NCCO; 329.2
H: NC(CF)C(=O)O; NC(CF)C(=O)[O-]; 335.3

Proton affinity

substituent: molecule; product; proton affinity (kcal/mol)
fluoro: O=CCSCF; O=CC[SH+]CF; 186.7
chloro: O=CCSCCl; O=CC[SH+]CCl; 188.9
bromo: O=CCSCBr; O=CC[SH+]CBr; 189.9
methylsulfonyl: CS(=O)(=O)CSCC=O; CS(=O)(=O)C[SH+]CC=O; 191.7
mercapto: O=CCSCS; O=CC[SH+]CS; 193.6
carboxy: O=CCSCC(=O)O; O=CC[SH+]CC(=O)O; 193.8
4-cyanophenyl: N#Cc1ccc(CSCC=O)cc1; N#Cc1ccc(C[SH+]CC=O)cc1; 194.0
formyl: O=CCSCC=O; O=CC[SH+]CC=O; 194.5
hydroxy: O=CCSCO; O=CC[SH+]CO; 195.4
methoxy: COCSCC=O; COC[SH+]CC=O; 195.6
H: CSCC=O; C[SH+]CC=O; 196.3
acetoxy: CC(=O)OCSCC=O; CC(=O)OC[SH+]CC=O; 197.3
methyl: CCSCC=O; CC[SH+]CC=O; 199.2
amino: NCSCC=O; NC[SH+]CC=O; 199.9
ethyl: CCCSCC=O; CCC[SH+]CC=O; 200.3
acetamido: CC(=O)NCSCC=O; CC(=O)NC[SH+]CC=O; 200.9
isopropyl: CC(C)CSCC=O; CC(C)C[SH+]CC=O; 201.2
phenyl: O=CCSCc1ccccc1; O=CC[SH+]Cc1ccccc1; 201.6
tert-butyl: CC(C)(C)CSCC=O; CC(C)(C)C[SH+]CC=O; 202.5
benzyl: O=CCSCCc1ccccc1; O=CC[SH+]CCc1ccccc1; 204.3